**Reaction enthalpies from bond strengths (computed, isolated molecules, 298.15 K, bond dissociation enthalpies in kcal/mol, machine-learned potential, ±0.5 kcal/mol)**

C=C(C)c1nnon1 + hydrogen ([H][H]) -> methane (C) + C=Cc1nnon1; broken C-C in C=C(C)c1nnon1 104.6, H-H in hydrogen ([H][H]) 104.1; formed C-H in methane (C) 104.7, C-H in C=Cc1nnon1 112.7; ΔH 208.7 - 217.4 = -8.7 kcal/mol